**Isomers of C28H16 made of 7 fused benzene rings (machine-learned potential, ±0.3 kcal/mol), calculated**

| SMILES | pairs of crowded hydrogens | thickness (Å) | energy above the best (kcal/mol) |
| --- | --- | --- | --- |
| c1ccc2c(c1)cc1ccc3cc4ccccc4c4c5ccccc5c2c1c34 | 2 | 3.0 | 13.8 |
| c1ccc2c(c1)cc1c3c2cccc3c2cccc3cc4ccccc4c1c32 | 3 | 2.3 | 15.3 |
| c1ccc2c(c1)cc1ccc3c4c(ccc5ccccc54)cc4ccc2c1c43 | 2 | 1.7 | 10.0 |
| c1ccc2c(c1)ccc1c2cc2ccc3c4ccccc4cc4ccc1c2c43 | 3 | 0.0 | 4.4 |
| c1ccc2c(c1)cc1c3cccc4c5ccccc5cc(c5cccc2c51)c43 | 4 | 0.0 | 5.5 |
| c1ccc2c(c1)ccc1c2cc2ccc3cccc4c5ccccc5c1c2c34 | 3 | 2.1 | 6.8 |
| c1ccc2c(c1)c1ccccc1c1c3cccc4ccc5cccc(c5c43)c21 | 3 | 1.7 | 15.0 |
| c1ccc2c(c1)cc1c3cccc4cc5ccccc5c(c5cccc2c15)c43 | 3 | 2.6 | 16.0 |
| c1ccc2c(c1)cc1c3ccccc3c3cccc4c5ccccc5c2c1c34 | 4 | 2.4 | 7.0 |
| c1ccc2c(c1)cc1c3cc4ccccc4c4cccc(c5cccc2c51)c43 | 4 | 0.0 | 5.7 |
| c1ccc2cc3c(cc2c1)cc1c2ccccc2c2cccc4ccc3c1c42 | 3 | 0.0 | 5.4 |
| c1ccc2cc3c(cc2c1)cc1ccc2cccc4c5ccccc5c3c1c24 | 2 | 2.3 | 12.6 |
| c1ccc2c(c1)ccc1c2c2cccc3ccc4cc5ccccc5c1c4c32 | 2 | 2.6 | 14.3 |
| c1ccc2c(c1)cc1c3ccc4ccccc4c3c3cccc4ccc2c1c43 | 3 | 1.9 | 8.0 |
| c1ccc2c(c1)ccc1cc3c(cc4ccc5cccc6ccc3c4c56)cc12 | 2 | 0.0 | 3.9 |
| c1ccc2cc3c(cc2c1)c1cccc2ccc4c5ccccc5cc3c4c21 | 3 | 0.0 | 3.4 |
| c1ccc2c(c1)ccc1c2cc2c3cccc4cccc(c5cccc1c52)c43 | 4 | 0.0 | 6.3 |
| c1ccc2c(c1)ccc1c2ccc2c1cc1ccc3cccc4ccc2c1c34 | 3 | 0.0 | 1.8 |
| c1ccc2cc3cc4c(cc3cc2c1)c1cccc2ccc3cccc4c3c21 | 2 | 0.0 | 7.2 |
| c1ccc2c(c1)cc1cccc3cc4c5cccc6cccc(cc4c2c13)c65 | 2 | 2.7 | 24.2 |